# Bond dissociation enthalpies, calculated (gas phase, 298.15 K, some bonds left out, ±1.9 kJ/mol)

## CN(C)C1CC1(O)Cl

bond: radicals formed; bond dissociation enthalpy (kJ/mol)
C-H: CN(C)C1[CH]C1(O)Cl + hydrogen atom ([H]); 457.1
C-O: CN(C)C1C[C]1Cl + hydroxyl radical ([OH]); 429.8
C-H: CN(C)[C]1CC1(O)Cl + hydrogen atom ([H]); 407.0
C-H: [CH2]N(C)C1CC1(O)Cl + hydrogen atom ([H]); 392.0
C-N: C[N]C + OC1(Cl)[CH]C1; 376.9
C-Cl: CN(C)C1C[C]1O + chlorine atom ([Cl]); 373.6
C-N: methyl radical ([CH3]) + C[N]C1CC1(O)Cl; 318.6

## CN(C)C1CCCCS1

C-H: CN(C)C1C[CH]CCS1 + hydrogen atom ([H]); 414.6
C-H: CN(C)C1CC[CH]CS1 + hydrogen atom ([H]); 411.9
C-H: CN(C)C1[CH]CCCS1 + hydrogen atom ([H]); 411.7
C-H: CN(C)C1CCC[CH]S1 + hydrogen atom ([H]); 389.2
C-H: [CH2]N(C)C1CCCCS1 + hydrogen atom ([H]); 386.9
C-H: CN(C)[C]1CCCCS1 + hydrogen atom ([H]); 377.7
C-N: methyl radical ([CH3]) + C[N]C1CCCCS1; 320.7
C-N: C[N]C + [CH]1CCCCS1; 306.4

## CN(C)C1CCCNC1

C-H: CN(C)C1C[CH]CNC1 + hydrogen atom ([H]); 417.7
C-H: CN(C)C1[CH]CCNC1 + hydrogen atom ([H]); 412.4
N-H: CN(C)C1CCC[N]C1 + hydrogen atom ([H]); 395.3
C-H: CN(C)[C]1CCCNC1 + hydrogen atom ([H]); 389.7
C-H: CN(C)C1[CH]NCCC1 + hydrogen atom ([H]); 388.9
C-H: [CH2]N(C)C1CCCNC1 + hydrogen atom ([H]); 384.2
C-N: C[N]C + [CH]1CCCNC1; 327.6
C-N: methyl radical ([CH3]) + C[N]C1CCCNC1; 318.5

## CN(C)C1CCCS1

C-H: CN(C)C1C[CH]CS1 + hydrogen atom ([H]); 405.9
C-H: CN(C)C1[CH]CCS1 + hydrogen atom ([H]); 405.6
C-H: [CH2]N(C)C1CCCS1 + hydrogen atom ([H]); 388.0
C-H: CN(C)C1CC[CH]S1 + hydrogen atom ([H]); 381.4
C-H: CN(C)[C]1CCCS1 + hydrogen atom ([H]); 376.7
C-N: methyl radical ([CH3]) + C[N]C1CCCS1; 320.8
C-N: C[N]C + [CH]1CCCS1; 303.9

## CN(C)C1CCCSC1

C-H: CN(C)C1[CH]CCSC1 + hydrogen atom ([H]); 414.1
C-H: CN(C)C1C[CH]CSC1 + hydrogen atom ([H]); 409.5
C-H: CN(C)C1CC[CH]SC1 + hydrogen atom ([H]); 392.9
C-H: CN(C)C1[CH]SCCC1 + hydrogen atom ([H]); 389.8
C-H: [CH2]N(C)C1CCCSC1 + hydrogen atom ([H]); 380.6
C-H: CN(C)[C]1CCCSC1 + hydrogen atom ([H]); 380.1
C-N: C[N]C + [CH]1CCCSC1; 320.5
C-N: methyl radical ([CH3]) + C[N]C1CCCSC1; 319.3

## CN(C)C1CCNN1

C-H: CN(C)C1[CH]CNN1 + hydrogen atom ([H]); 410.6
C-H: [CH2]N(C)C1CCNN1 + hydrogen atom ([H]); 390.4
C-H: CN(C)C1C[CH]NN1 + hydrogen atom ([H]); 389.8
C-H: CN(C)[C]1CCNN1 + hydrogen atom ([H]); 378.9
C-N: methyl radical ([CH3]) + C[N]C1CCNN1; 331.2
N-H: CN(C)C1CCN[N]1 + hydrogen atom ([H]); 328.3
N-H: CN(C)C1CC[N]N1 + hydrogen atom ([H]); 324.4
C-N: C[N]C + [CH]1CCNN1; 318.3

## CN(C)C1CCSC1

C-H: CN(C)C1[CH]CSC1 + hydrogen atom ([H]); 416.4
C-H: [CH2]N(C)C1CCSC1 + hydrogen atom ([H]); 387.2
C-H: CN(C)[C]1CCSC1 + hydrogen atom ([H]); 381.9
C-H: CN(C)C1C[CH]SC1 + hydrogen atom ([H]); 380.5
C-H: CN(C)C1[CH]SCC1 + hydrogen atom ([H]); 379.8
C-N: methyl radical ([CH3]) + C[N]C1CCSC1; 326.7
C-N: C[N]C + [CH]1CCSC1; 324.3

## CN(C)C1CNC1

C-H: CN(C)C1[CH]NC1 + hydrogen atom ([H]); 395.6
C-H: [CH2]N(C)C1CNC1 + hydrogen atom ([H]); 394.5
C-H: CN(C)[C]1CNC1 + hydrogen atom ([H]); 393.1
N-H: CN(C)C1C[N]C1 + hydrogen atom ([H]); 391.7
C-N: C[N]C + [CH]1CNC1; 347.8
C-N: methyl radical ([CH3]) + C[N]C1CNC1; 329.8